Reaction enthalpies from bond strengths (computed, gas phase, 298.15 K, bond dissociation enthalpies in kJ/mol, ±2 kJ/mol)

CCC(Cl)c1ccc(F)cc1 + OO -> O + CC(O)C(Cl)c1ccc(F)cc1
Broken: H-C in CCC(Cl)c1ccc(F)cc1 409.9, O-O in OO 209.5
Formed: H-O in O 496.4, C-O in CC(O)C(Cl)c1ccc(F)cc1 396.7
ΔH = 619.4 - 893.1 = -273.7 kJ/mol

CCC(N)Cl + N -> NCC(N)Cl + C
Broken: C-C in CCC(N)Cl 376.7, N-H in N 448.6
Formed: C-N in NCC(N)Cl 367.8, C-H in C 438.0
ΔH = 825.3 - 805.8 = 19.5 kJ/mol